**Conformers of N#CC[C@@H](CN)CCl, calculated (gas phase, atoms numbered as in the SMILES, hydrogens last, ±0.4 kJ/mol)**

{"conformer": "1", "shape": "C2-C3-C4-C5 -63°; C3-C4-C5-N6 -60°; C4-C5-N6-H14 -78°; C3-C4-C7-Cl8 63°", "energy_above_the_lowest_kj_per_mol": 0.00}
{"conformer": "2", "shape": "C2-C3-C4-C5 173°; C3-C4-C5-N6 -62°; C4-C5-N6-H14 -75°; C3-C4-C7-Cl8 -63°", "energy_above_the_lowest_kj_per_mol": 0.04}